# Conformers, calculated (isolated molecules, atoms numbered as in the SMILES, hydrogens last, ±0.4 kJ/mol)

## OCCC(=S)CCO

conformer	shape	ΔE (kJ/mol)
1	H9-O1-C2-C3 48°; O1-C2-C3-C4 52°; C2-C3-C4-S5 -112°; C3-C4-C6-C7 -112°; C4-C6-C7-O8 72°; hydrogen bond O8-H···O1 1.97 Å	0.0
2	H9-O1-C2-C3 175°; O1-C2-C3-C4 -62°; C2-C3-C4-S5 -78°; C3-C4-C6-C7 -174°; C4-C6-C7-O8 -69°	1.4
3	H9-O1-C2-C3 168°; O1-C2-C3-C4 59°; C2-C3-C4-S5 -120°; C3-C4-C6-C7 -113°; C4-C6-C7-O8 70°; hydrogen bond O8-H···O1 2.00 Å	4.3
4	H9-O1-C2-C3 -73°; O1-C2-C3-C4 -72°; C2-C3-C4-S5 -110°; C3-C4-C6-C7 -113°; C4-C6-C7-O8 57°; hydrogen bond O8-H···O1 1.98 Å	10.0
5	H9-O1-C2-C3 176°; O1-C2-C3-C4 -62°; C2-C3-C4-S5 -86°; C3-C4-C6-C7 87°; C4-C6-C7-O8 71°	10.3

18
OCCC(=S)CCO conformer 1, 0.0 kJ/mol
O -0.45 0.10 2.04
C -0.90 1.07 1.10
C 0.23 1.58 0.22
C 1.00 0.46 -0.42
S 2.54 0.14 -0.00
C 0.26 -0.39 -1.42
C 0.03 -1.82 -0.94
O -0.93 -1.92 0.09
H 0.34 0.42 2.47
H -1.37 1.91 1.62
H -1.66 0.56 0.51
H 0.91 2.20 0.81
H -0.21 2.21 -0.56
H 0.86 -0.44 -2.33
H -0.71 0.06 -1.67
H -0.35 -2.41 -1.77
H 0.99 -2.25 -0.63
H -0.59 -1.48 0.88

18
OCCC(=S)CCO conformer 2, 1.4 kJ/mol
O -0.40 0.62 -2.26
C -1.60 0.77 -1.51
C -1.21 1.04 -0.07
C -0.43 -0.11 0.52
S -1.21 -1.46 1.01
C 1.05 0.07 0.55
C 1.87 -1.12 1.01
O 1.70 -1.41 2.38
H -0.63 0.36 -3.15
H -2.20 -0.15 -1.54
H -2.20 1.60 -1.89
H -2.12 1.20 0.51
H -0.60 1.95 -0.04
H 1.26 0.93 1.20
H 1.35 0.37 -0.46
H 1.63 -1.99 0.39
H 2.93 -0.90 0.87
H 0.81 -1.77 2.47

18
OCCC(=S)CCO conformer 3, 4.3 kJ/mol
O 0.85 -1.71 0.85
C 1.23 -0.37 1.19
C 1.60 0.35 -0.09
C 0.47 0.40 -1.09
S 0.61 -0.26 -2.56
C -0.80 1.09 -0.66
C -1.98 0.12 -0.53
O -1.85 -0.76 0.56
H 0.80 -2.23 1.65
H 0.41 0.13 1.71
H 2.10 -0.39 1.85
H 1.86 1.38 0.17
H 2.46 -0.13 -0.55
H -1.06 1.82 -1.42
H -0.66 1.61 0.29
H -2.09 -0.42 -1.47
H -2.89 0.69 -0.35
H -1.06 -1.31 0.43

18
OCCC(=S)CCO conformer 4, 10.0 kJ/mol
O 0.75 -0.16 1.83
C 0.29 1.13 1.42
C -1.02 1.08 0.63
C -0.88 0.53 -0.76
S -1.02 1.48 -2.07
C -0.58 -0.95 -0.90
C 0.81 -1.21 -1.47
O 1.84 -0.62 -0.71
H 0.20 -0.47 2.54
H 0.15 1.77 2.29
H 1.08 1.54 0.80
H -1.75 0.48 1.18
H -1.41 2.10 0.56
H -1.31 -1.39 -1.58
H -0.68 -1.44 0.07
H 0.87 -0.78 -2.47
H 0.96 -2.29 -1.56
H 1.69 -0.81 0.21

## OCCC(=S)Cc1ccc(C(F)(F)F)cc1

conformer	shape	ΔE (kJ/mol)
1	H17-O1-C2-C3 -175°; O1-C2-C3-C4 63°; C2-C3-C4-S5 83°; C3-C4-C6-C7 -68°; C4-C6-C7-C8 -70°	0.0
2	H17-O1-C2-C3 177°; O1-C2-C3-C4 -65°; C2-C3-C4-S5 -88°; C3-C4-C6-C7 65°; C4-C6-C7-C8 -105°	0.2
3	H17-O1-C2-C3 179°; O1-C2-C3-C4 -66°; C2-C3-C4-S5 -93°; C3-C4-C6-C7 62°; C4-C6-C7-C8 76°	0.3
4	H17-O1-C2-C3 -49°; O1-C2-C3-C4 76°; C2-C3-C4-S5 -63°; C3-C4-C6-C7 -65°; C4-C6-C7-C8 -71°	1.1
5	H17-O1-C2-C3 -55°; O1-C2-C3-C4 -50°; C2-C3-C4-S5 125°; C3-C4-C6-C7 -59°; C4-C6-C7-C8 116°	3.7

## OCCC(=S)c1ccc(Cl)cc1

conformer	shape	ΔE (kJ/mol)
1	H13-O1-C2-C3 80°; O1-C2-C3-C4 -65°; C2-C3-C4-S5 -72°; C3-C4-C6-C7 157°	0.0
2	H13-O1-C2-C3 171°; O1-C2-C3-C4 -67°; C2-C3-C4-S5 -72°; C3-C4-C6-C7 -27°	0.7
3	H13-O1-C2-C3 42°; O1-C2-C3-C4 -74°; C2-C3-C4-S5 84°; C3-C4-C6-C7 12°	1.4
4	H13-O1-C2-C3 -70°; O1-C2-C3-C4 -178°; C2-C3-C4-S5 -89°; C3-C4-C6-C7 -9°	3.3

## OCCCC(=S)C1CCC1

conformer	shape	ΔE (kJ/mol)
1	H11-O1-C2-C3 -50°; O1-C2-C3-C4 -52°; C2-C3-C4-C5 80°; C3-C4-C5-S6 32°; C4-C5-C7-C8 175°	0.0
2	H11-O1-C2-C3 76°; O1-C2-C3-C4 -71°; C2-C3-C4-C5 70°; C3-C4-C5-S6 -117°; C4-C5-C7-C8 -113°	2.2
3	H11-O1-C2-C3 180°; O1-C2-C3-C4 178°; C2-C3-C4-C5 63°; C3-C4-C5-S6 -119°; C4-C5-C7-C8 153°	4.5
4	H11-O1-C2-C3 180°; O1-C2-C3-C4 63°; C2-C3-C4-C5 -176°; C3-C4-C5-S6 -91°; C4-C5-C7-C8 -175°	4.6
5	H11-O1-C2-C3 -159°; O1-C2-C3-C4 65°; C2-C3-C4-C5 66°; C3-C4-C5-S6 -115°; C4-C5-C7-C8 -105°	5.1

## S=C(CC1CC1)C1CC1

conformer	shape	ΔE (kJ/mol)
1	S1-C2-C3-C4 -107°; C2-C3-C4-C5 80°; S1-C2-C7-C8 38°	0.0
2	S1-C2-C3-C4 107°; C2-C3-C4-C5 -81°; S1-C2-C7-C8 -33°	0.1
3	S1-C2-C3-C4 -101°; C2-C3-C4-C5 -160°; S1-C2-C7-C8 35°	1.6
4	S1-C2-C3-C4 -58°; C2-C3-C4-C5 -86°; S1-C2-C7-C8 -143°	10.2

## S=C(CC1CC1)Oc1ccccc1

conformer	shape	ΔE (kJ/mol)
1	S1-C2-C3-C4 108°; C2-C3-C4-C5 -149°; S1-C2-O7-C8 -1°; C2-O7-C8-C9 94°	0.0
2	S1-C2-C3-C4 -110°; C2-C3-C4-C5 148°; S1-C2-O7-C8 3°; C2-O7-C8-C9 -101°	0.1
3	S1-C2-C3-C4 -91°; C2-C3-C4-C5 -81°; S1-C2-O7-C8 4°; C2-O7-C8-C9 -98°	0.7
4	S1-C2-C3-C4 -100°; C2-C3-C4-C5 -47°; S1-C2-O7-C8 4°; C2-O7-C8-C9 88°	6.9